Electron affinities of radicals (computed, gas phase, 298.15 K, machine-learned potential, ±1.8 kJ/mol):

radical     anion        electron affinity (kJ/mol)
[C]#CCCC=C  [C-]#CCCC=C  285